**Calculated tautomers (isolated molecules, 298.15 K, machine-learned potential, ±0.6 kcal/mol)**

tautomer A,tautomer B,ΔH (A to B) (kcal/mol),ΔG (A to B) (kcal/mol),B at equilibrium (%)
CC(=O)NC1CCCC(N)N1,CC(O)=NC1CCCC(N)N1,11.4,12.8,<1
CC(=O)NC1CCCC(N)N1,C=C(O)NC1CCCC(N)N1,23.1,24.8,<1
CC(=O)NC1CCCC(NC(C)=O)N1,CC(=O)NC1CCCC(N=C(C)O)N1,12.6,13.7,<1
CC(=O)NC1CCCC(NC(C)=O)N1,C=C(O)NC1CCCC(NC(C)=O)N1,24.6,26.2,<1
CC(=O)NC1CCCC(NC(C)=O)N1,C=C(O)NC1CCCC(NC(=C)O)N1,51.7,53.5,<1
CC(=O)NC1CCCC(NC(C)=O)N1,CC(O)=NC1CCCC(N=C(C)O)N1,23.1,25.7,<1
CC(=O)NC1CCCC(S)N1,C=C(O)NC1CCCC(S)N1,25.6,26.3,<1
CC(=O)NC1CCCC(S)N1,CC(O)=NC1CCCC(S)N1,16.1,16.5,<1
CC(=O)NC1CCCC([N+](=O)[O-])N1,CC(O)=NC1CCCC([N+](=O)[O-])N1,11.0,12.3,<1
CC(=O)NC1CCCC([N+](=O)[O-])N1,CC(O)=NC1CCCC(=[N+]([O-])O)N1,20.8,21.6,<1
CC(=O)NC1CCCC([N+](=O)[O-])N1,CC(=O)NC1CCCC(=[N+]([O-])O)N1,10.5,10.0,<1
CC(=O)NC1CCCC([N+](=O)[O-])N1,C=C(O)NC1CCCC([N+](=O)[O-])N1,22.0,23.3,<1
CC(=O)NC1CCCC(c2ccccc2)N1,C=C(O)NC1CCCC(c2ccccc2)N1,26.7,27.7,<1
CC(=O)NC1CCCC(c2ccccc2)N1,CC(O)=NC1CCCC(c2ccccc2)N1,11.2,12.6,<1
CC(=O)NC1CCCCN1,C=C(O)NC1CCCCN1,23.3,24.9,<1
CC(=O)NC1CCCCN1,CC(O)=NC1CCCCN1,10.3,11.8,<1